# Conformers, calculated (gas phase, atoms numbered as in the SMILES, hydrogens last, from a machine-learned potential, ±0.4 kJ/mol)

## COP(=O)(C[SiH3])OC

conformer: shape | ΔE (kJ/mol)
1: C1-O2-P3-O4 34°; O2-P3-C5-Si6 176°; O2-P3-O7-C8 -75° | 0.0
2: C1-O2-P3-O4 -32°; O2-P3-C5-Si6 66°; O2-P3-O7-C8 77° | 0.7
3: C1-O2-P3-O4 10°; O2-P3-C5-Si6 79°; O2-P3-O7-C8 -73° | 0.9
4: C1-O2-P3-O4 39°; O2-P3-C5-Si6 -83°; O2-P3-O7-C8 -52° | 6.5
5: C1-O2-P3-O4 -43°; O2-P3-C5-Si6 -174°; O2-P3-O7-C8 52° | 7.3

## CCc1ccncc1Br

conformer: shape; ΔE (kJ/mol)
1: C1-C2-C3-C4 -94°; 0.0
2: C1-C2-C3-C4 0°; 1.6

## CO[C@H]1CCCCC[C@@H](OCB(O)O)C1

conformer: shape | ΔE (kJ/mol)
1: C1-O2-C3-C4 73°; C8-C9-O10-C11 -78°; C9-O10-C11-B12 -178°; O10-C11-B12-O13 1°; C11-B12-O13-H33 0°; hydrogen bond O13-H···O10 2.13 Å | 0.0
2: C1-O2-C3-C4 77°; C8-C9-O10-C11 -158°; C9-O10-C11-B12 -178°; O10-C11-B12-O13 -178°; C11-B12-O13-H33 0°; hydrogen bond O14-H···O10 2.13 Å | 8.3
3: C1-O2-C3-C4 74°; C8-C9-O10-C11 -79°; C9-O10-C11-B12 -179°; O10-C11-B12-O13 -1°; C11-B12-O13-H33 0°; hydrogen bond O13-H···O10 2.13 Å | 10.9

## O=S(=O)(N[C@H]1CCCSCC1)c1cccnn1

1: O1-S2-N4-C5 -177°; S2-N4-C5-C6 146°; O1-S2-C12-C13 -98° | 0.0
2: O1-S2-N4-C5 -52°; S2-N4-C5-C6 103°; O1-S2-C12-C13 -37° | 1.9
3: O1-S2-N4-C5 -50°; S2-N4-C5-C6 93°; O1-S2-C12-C13 -33° | 2.5
4: O1-S2-N4-C5 -178°; S2-N4-C5-C6 141°; O1-S2-C12-C13 -99° | 4.7
5: O1-S2-N4-C5 -36°; S2-N4-C5-C6 102°; O1-S2-C12-C13 -106° | 5.9

## C=CO[C@H](/C=C/CC)OC(F)(F)F

1: C1-C2-O3-C4 -4°; C2-O3-C4-C5 -164°; O3-C4-C5-C6 126°; C5-C6-C7-C8 0°; O3-C4-O9-C10 -157° | 0.0
2: C1-C2-O3-C4 -4°; C2-O3-C4-C5 -165°; O3-C4-C5-C6 126°; C5-C6-C7-C8 -117°; O3-C4-O9-C10 -157° | 0.2
3: C1-C2-O3-C4 -178°; C2-O3-C4-C5 -170°; O3-C4-C5-C6 126°; C5-C6-C7-C8 -120°; O3-C4-O9-C10 -138° | 0.5
4: C1-C2-O3-C4 180°; C2-O3-C4-C5 -171°; O3-C4-C5-C6 126°; C5-C6-C7-C8 119°; O3-C4-O9-C10 -137° | 0.7
5: C1-C2-O3-C4 -175°; C2-O3-C4-C5 64°; O3-C4-C5-C6 17°; C5-C6-C7-C8 1°; O3-C4-O9-C10 -85° | 1.3

## CCCNS(=O)(=O)c1cccc(CO)c1

1: C1-C2-C3-N4 -63°; C2-C3-N4-S5 -164°; C3-N4-S5-O6 52°; N4-S5-C8-C9 -90°; C11-C12-C13-O14 -44° | 0.0
2: C1-C2-C3-N4 65°; C2-C3-N4-S5 -164°; C3-N4-S5-O6 -176°; N4-S5-C8-C9 -90°; C11-C12-C13-O14 -156° | 0.2
3: C1-C2-C3-N4 -65°; C2-C3-N4-S5 162°; C3-N4-S5-O6 -53°; N4-S5-C8-C9 -95°; C11-C12-C13-O14 -159° | 0.3
4: C1-C2-C3-N4 179°; C2-C3-N4-S5 -171°; C3-N4-S5-O6 50°; N4-S5-C8-C9 88°; C11-C12-C13-O14 -3° | 1.9
5: C1-C2-C3-N4 -62°; C2-C3-N4-S5 -166°; C3-N4-S5-O6 54°; N4-S5-C8-C9 98°; C11-C12-C13-O14 -149° | 2.7